# Conformers of c1ccc(CCCc2nnns2)cc1, calculated (gas phase, atoms numbered as in the SMILES, hydrogens last, machine-learned potential, ±0.004 eV)

conformer: shape | energy above the lowest (eV)
- 1: C3-C4-C5-C6 -119°; C4-C5-C6-C7 54°; C5-C6-C7-C8 -84°; C6-C7-C8-N9 -56° | 0.000
- 2: C3-C4-C5-C6 -110°; C4-C5-C6-C7 56°; C5-C6-C7-C8 61°; C6-C7-C8-N9 41° | 0.000
- 3: C3-C4-C5-C6 -99°; C4-C5-C6-C7 65°; C5-C6-C7-C8 68°; C6-C7-C8-N9 -95° | 0.001
- 4: C3-C4-C5-C6 107°; C4-C5-C6-C7 -78°; C5-C6-C7-C8 62°; C6-C7-C8-N9 -124° | 0.010
- 5: C3-C4-C5-C6 -106°; C4-C5-C6-C7 62°; C5-C6-C7-C8 180°; C6-C7-C8-N9 -83° | 0.030